Computed bond dissociation enthalpies (gas phase, 298.15 K, machine-learned potential, ±0.4 kcal/mol)

**C#CC=S**

bond,radicals formed,bond dissociation enthalpy (kcal/mol)
C-H,C#C[C]=S + hydrogen atom ([H]),85.0
C-C,[C]#C + [CH]=S,118.9
C-H,[C]#CC=S + hydrogen atom ([H]),129.3

**C=C(C)C=S**

bond,radicals formed,bond dissociation enthalpy (kcal/mol)
C-C,C=[C]C=S + methyl radical ([CH3]),86.8
C-H,[CH2]C(=C)C=S + hydrogen atom ([H]),91.2
C-H,C=C(C)[C]=S + hydrogen atom ([H]),91.7
C-C,C=[C]C + [CH]=S,98.8
C-H,[CH]=C(C)C=S + hydrogen atom ([H]),112.5